**Calculated bond dissociation enthalpy by substituent (gas phase, 298.15 K, ±1.8 kJ/mol)**

substituent: molecule; product; bond dissociation enthalpy (kJ/mol)
H: C=CCC(C)=O; [CH2]C=C + C[C]=O; 286
bromo: C=CCC(=O)CBr; [CH2]C=C + O=[C]CBr; 286
cyclopropyl: C=CCC(=O)CC1CC1; [CH2]C=C + O=[C]CC1CC1; 287
methyl: C=CCC(=O)CC; [CH2]C=C + CC[C]=O; 287
dimethylphosphino: C=CCC(=O)CP(C)C; [CH2]C=C + CP(C)C[C]=O; 288
methoxy: C=CCC(=O)COC; [CH2]C=C + COC[C]=O; 288
acetyl: C=CCC(=O)CC(C)=O; [CH2]C=C + CC(=O)C[C]=O; 292
hydroxymethyl: C=CCC(=O)CCO; [CH2]C=C + O=[C]CCO; 292
carbamoyl: C=CCC(=O)CC(N)=O; [CH2]C=C + NC(=O)C[C]=O; 294
nitro: C=CCC(=O)C[N+](=O)[O-]; [CH2]C=C + O=[C]C[N+](=O)[O-]; 296
acetamido: C=CCC(=O)CNC(C)=O; [CH2]C=C + CC(=O)NC[C]=O; 299
cyano: C=CCC(=O)CC#N; [CH2]C=C + N#CC[C]=O; 300